Deprotonation enthalpies, computed (isolated molecules, 298.15 K, ±0.5 kcal/mol)

**NC1CCC(F)C1=O**

| ion formed | atom | deprotonation enthalpy (kcal/mol) |
| --- | --- | --- |
| N[C-]1CCC(F)C1=O | C | 353.8 |
| NC1CC[C-](F)C1=O | C | 357.1 |
| [NH-]C1CCC(F)C1=O | N | 372.0 |

**NNC1CNCNC1**

| ion formed | atom | deprotonation enthalpy (kcal/mol) |
| --- | --- | --- |
| [NH-]NC1CNCNC1 | N | 382.0 |
| NNC1C[N-]CNC1 | N | 382.5 |
| N[N-]C1CNCNC1 | N | 385.6 |

**CP(C)CCN**

| ion formed | atom | deprotonation enthalpy (kcal/mol) |
| --- | --- | --- |
| CP(C)CC[NH-] | N | 390.6 |